Reaction energies, calculated (isolated molecules, 298.15 K, machine-learned potential, ±0.03 eV):

reaction: reaction enthalpy (eV)
- c1ccc2[nH]nnc2c1 + ClCl = Clc1ccc2[nH]nnc2c1 + Cl: -1.225
- c1ccc2[nH]nnc2c1 + O[N+](=O)[O-] = O=[N+]([O-])c1ccc2nn[nH]c2c1 + O: -1.265
- c1ccc2[nH]nnc2c1 + O[N+](=O)[O-] = O=[N+]([O-])c1ccc2[nH]nnc2c1 + O: -1.278
- c1ccc2[nH]nnc2c1 + ClCl = Clc1cccc2[nH]nnc12 + Cl: -1.187
- CS(=O)(=O)c1cc2ccc(C(=O)O)cc2o1 + O[N+](=O)[O-] = CS(=O)(=O)c1cc2cc([N+](=O)[O-])c(C(=O)O)cc2o1 + O: -0.916
- CS(=O)(=O)c1cc2ccc(C(=O)O)cc2o1 + ClCl = CS(=O)(=O)c1cc2cc(Cl)c(C(=O)O)cc2o1 + Cl: -0.967
- CS(=O)(=O)c1cc2ccc(C(=O)O)cc2o1 + CO = COC(=O)c1ccc2cc(S(C)(=O)=O)oc2c1 + O: -0.222
- CS(=O)(=O)c1cc2ccc(C(=O)O)cc2o1 = CS(=O)(=O)c1cc2ccccc2o1 + O=C=O: -0.195
- CS(=O)(=O)c1cc2ccc(C(=O)O)cc2o1 + ClCl = CS(=O)(=O)c1cc2c(Cl)cc(C(=O)O)cc2o1 + Cl: -1.225
- CS(=O)(=O)c1cc2ccc(C(=O)O)cc2o1 + C = Cc1ccc2cc(S(C)(=O)=O)oc2c1 + O=CO: 0.404
- CS(=O)(=O)c1cc2ccc(C(=O)O)cc2o1 + ClCl = O=C(O)c1ccc2cc(S(=O)(=O)CCl)oc2c1 + Cl: -0.978
- CS(=O)(=O)c1cc2ccc(C(=O)O)cc2o1 + CN = CNC(=O)c1ccc2cc(S(C)(=O)=O)oc2c1 + O: -0.253
- O=Cc1cccc(C(=O)NCS)c1 + O[N+](=O)[O-] = O=Cc1cc(C(=O)NCS)cc([N+](=O)[O-])c1 + O: -1.201
- O=Cc1cccc(C(=O)NCS)c1 + C = C=O + Cc1cccc(C(=O)NCS)c1: 0.523
- O=Cc1cccc(C(=O)NCS)c1 + ClCl = O=Cc1cccc(C(=O)NC(S)Cl)c1 + Cl: -1.124
- O=Cc1cccc(C(=O)NCS)c1 + OO = O=C(O)c1cccc(C(=O)NCS)c1 + O: -3.774
- O=Cc1cccc(C(=O)NCS)c1 + CO = COC(O)c1cccc(C(=O)NCS)c1: -0.361
- O=Cc1cccc(C(=O)NCS)c1 + CN = CN=Cc1cccc(C(=O)NCS)c1 + O: -0.251
- O=Cc1cccc(C(=O)NCS)c1 + ClCl = O=Cc1cc(Cl)cc(C(=O)NCS)c1 + Cl: -1.219
- O=Cc1cccc(C(=O)NCS)c1 + [H][H] = O=C(NCS)c1cccc(CO)c1: -0.612
- C=CCNC(=O)CO + C = C=CCNC=O + CCO: 0.410
- C=CCNC(=O)CO + O = O=C(CO)NCCCO: -0.561
- C=CCNC(=O)CO + ClCl = C=CCNC(=O)C(O)Cl + Cl: -1.422
- C=CCNC(=O)CO + Br = O=C(CO)NCCCBr: -0.815
- C=CCNC(=O)CO + C = C=C + CCNC(=O)CO: 0.180
- C=CCNC(=O)CO + Br = CC(Br)CNC(=O)CO: -0.926
- C=CCNC(=O)CO + O = C=CCN + O=C(O)CO: 0.295
- C=CCNC(=O)CO + O = CC(O)CNC(=O)CO: -0.626
- C#CN1CCN(C=O)CC1 + ClCl = C#CN1CCN(C=O)C(Cl)C1 + Cl: -1.271
- C#CN1CCN(C=O)CC1 + ClCl = C#CN1CCN(C=O)CC1Cl + Cl: -1.411
- C#CN1CCN(C=O)CC1 + OO = C#CN1CCN(C(=O)O)CC1 + O: -3.566
- C#CN1CCN(C=O)CC1 + [H][H] = C=CN1CCN(C=O)CC1: -2.038
- Cc1cncc(C)c1 + O[N+](=O)[O-] = Cc1cncc(C)c1[N+](=O)[O-] + O: -1.177
- Cc1cncc(C)c1 + O[N+](=O)[O-] = Cc1cnc([N+](=O)[O-])c(C)c1 + O: -1.232
- Cc1cncc(C)c1 + ClCl = Cc1cncc(CCl)c1 + Cl: -1.165
- Cc1cncc(C)c1 + ClCl = Cc1cnc(Cl)c(C)c1 + Cl: -1.378
- Cc1cncc(C)c1 + ClCl = Cc1cncc(C)c1Cl + Cl: -1.358
- O=Cc1cc(S)on1 + CN = CN=Cc1cc(S)on1 + O: -0.339
- O=Cc1cc(S)on1 + C#N = N#CC(O)c1cc(S)on1: -0.448
- O=Cc1cc(S)on1 + CO = COC(O)c1cc(S)on1: -0.466
- O=Cc1cc(S)on1 + OO = O=C(O)c1cc(S)on1 + O: -3.701
- O=Cc1cc(S)on1 + NO = ON=Cc1cc(S)on1 + O: -0.653
- O=Cc1cc(S)on1 + ClCl = O=Cc1noc(S)c1Cl + Cl: -1.007
- O=Cc1cc(S)on1 + O[N+](=O)[O-] = O=Cc1noc(S)c1[N+](=O)[O-] + O: -0.878
- CC1CC(Cl)C(=O)O1 + ClCl = CC1CC(Cl)(Cl)C(=O)O1 + Cl: -1.088
- CC1CC(Cl)C(=O)O1 + ClCl = CC1(Cl)CC(Cl)C(=O)O1 + Cl: -1.360
- CC1CC(Cl)C(=O)O1 = CC1C=CC(=O)O1 + Cl: 0.361
- CC1CC(Cl)C(=O)O1 + O = CC1CC(O)C(=O)O1 + Cl: 0.067